Reaction enthalpies from bond strengths, calculated (isolated molecules, 298.15 K, bond dissociation enthalpies in kJ/mol, machine-learned potential, ±2 kJ/mol)

ClC1COC(Cl)C1 + CCl -> CC1COC(Cl)C1 + ClCl; broken C-Cl in ClC1COC(Cl)C1 342, C-Cl in CCl 350; formed C-C in CC1COC(Cl)C1 369, Cl-Cl in ClCl 242; ΔH 692 - 611 = 81 kJ/mol

NCCCCC=O + CCl -> CCCCCC=O + NCl; broken C-N in NCCCCC=O 359, C-Cl in CCl 350; formed C-C in CCCCCC=O 375, N-Cl in NCl 256; ΔH 709 - 631 = 78 kJ/mol